Isomers, calculated (isolated molecules, 298.15 K)

**C7H9NO5 (±0.2 kcal/mol)**

| isomer | enthalpy above the lowest of these (kcal/mol) |
| --- | --- |
| C=C[C@@H](OC/C=C/C(=O)O)[N+](=O)[O-] | 0.0 |
| C=C[C@@H](OC/C=C\C(=O)O)[N+](=O)[O-] | 0.2 |

**C7H15O5PS (±0.2 kcal/mol)**

| isomer | enthalpy above the lowest of these (kcal/mol) |
| --- | --- |
| COP(=O)(OC)O[C@@H]1C[C@@H](SC)CO1 | 0.0 |
| COP(=O)(OC)O[C@@H]1C[C@H](SC)CO1 | 0.2 |

**C14H14N4O3S (±0.9 kcal/mol)**

| isomer | enthalpy above the lowest of these (kcal/mol) |
| --- | --- |
| COc1ccc([C@@H](C)c2ocnc2Sc2nc(C)no2)cn1 | 0.0 |
| CC(=O)N[C@@]1(N)Cc2cccc(S(=O)(=O)c3ccnnc3)c21 | 9.3 |
| O=C(OCCNc1ccccc1)Sc1nnccc1/C=N/O | 25.2 |
| CSc1c[nH]c2cccc(CC[C@@H](c3nnco3)[N+](=O)[O-])c12 | 38.0 |